## Reaction thermochemistry (calculated, gas phase, 298.15 K, ±4 kJ/mol)

reaction: type | heat of reaction (kJ/mol)
NC12CCCC1(NC1CCNC1)CCC2 + ClCl = NC12CCCC1(NC1CCNC1)C(Cl)CC2 + Cl: chlorination of a saturated carbon | -136.5
NC12CCCC1(NC1CCNC1)CCC2 + ClCl = NC12CCCC1(NC1CCNC1Cl)CCC2 + Cl: chlorination of a saturated carbon | -161.5